Calculated effects of one substituent (isolated molecules, 298.15 K, ±2 kJ/mol)

Bond dissociation enthalpy:

substituent: molecule, product, bond dissociation enthalpy (kJ/mol)
trifluoromethyl: CSC(CO)CC(F)(F)F, CS[CH]CO + [CH2]C(F)(F)F, 353
ethyl: CCCC(CO)SC, [CH2]CC + CS[CH]CO, 349
propynyl: CC#CCC(CO)SC, [CH2]C#CC + CS[CH]CO, 302
H: CSC(C)CO, CS[CH]CO + [CH3], 351
cyclobutyl: CSC(CO)CC1CCC1, CS[CH]CO + [CH2]C1CCC1, 345
chloromethyl: CSC(CO)CCCl, CS[CH]CO + [CH2]CCl, 350

substituent: molecule, product, bond dissociation enthalpy (kJ/mol)
methylsulfonyl: CSC(C)CCS(C)(=O)=O, [CH2]C(C)SC + [CH2]S(C)(=O)=O, 386
bromo: CSC(C)CCBr, [CH2]C(C)SC + [CH2]Br, 374
nitro: CSC(C)CC[N+](=O)[O-], [CH2]C(C)SC + [CH2][N+](=O)[O-], 376
acetyl: CSC(C)CCC(C)=O, [CH2]C(C)SC + [CH2]C(C)=O, 353
ethynyl: C#CCCC(C)SC, C#C[CH2] + [CH2]C(C)SC, 326
carbamoyl: CSC(C)CCC(N)=O, [CH2]C(C)SC + [CH2]C(N)=O, 362
vinyl: C=CCCC(C)SC, [CH2]C=C + [CH2]C(C)SC, 309
cyclopropyl: CSC(C)CCC1CC1, [CH2]C(C)SC + [CH2]C1CC1, 357
trifluoromethyl: CSC(C)CCC(F)(F)F, [CH2]C(C)SC + [CH2]C(F)(F)F, 385
phenyl: CSC(C)CCc1ccccc1, [CH2]C(C)SC + [CH2]c1ccccc1, 323
mercapto: CSC(C)CCS, [CH2]C(C)SC + [CH2]S, 347
chloro: CSC(C)CCCl, [CH2]C(C)SC + [CH2]Cl, 368
hydroxy: CSC(C)CCO, [CH2]C(C)SC + [CH2]O, 362
methyl: CCCC(C)SC, [CH2]C + [CH2]C(C)SC, 364
fluoro: CSC(C)CCF, [CH2]C(C)SC + [CH2]F, 381
acetoxy: CSC(C)CCOC(C)=O, [CH2]C(C)SC + [CH2]OC(C)=O, 369
methylthio: CSCCC(C)SC, [CH2]SC + [CH2]C(C)SC, 339
isopropyl: CSC(C)CCC(C)C, [CH2]C(C)SC + [CH2]C(C)C, 367
formyl: CSC(C)CCC=O, [CH2]C(C)SC + [CH2]C=O, 345
cyano: CSC(C)CCC#N, [CH2]C(C)SC + [CH2]C#N, 347

Proton affinity:

substituent: molecule, product, proton affinity (kJ/mol)
hydroxy: CSN1CCN(O)CC1, CSN1CC[NH+](O)CC1, 903
cyano: CSN1CCN(C#N)CC1, CSN1CC[NH+](C#N)CC1, 805
acetamido: CSN1CCN(NC(C)=O)CC1, CSN1CC[NH+](NC(C)=O)CC1, 940
methyl: CSN1CCN(C)CC1, CSN1CC[NH+](C)CC1, 959
fluoro: CSN1CCN(F)CC1, CSN1CC[NH+](F)CC1, 868
trifluoromethyl: CSN1CCN(C(F)(F)F)CC1, CSN1CC[NH+](C(F)(F)F)CC1, 855
nitro: CSN1CCN([N+](=O)[O-])CC1, CSN1CC[NH+]([N+](=O)[O-])CC1, 823
isopropyl: CSN1CCN(C(C)C)CC1, CSN1CC[NH+](C(C)C)CC1, 973
ethynyl: C#CN1CCN(SC)CC1, C#C[NH+]1CCN(SC)CC1, 877
dimethylamino: CSN1CCN(N(C)C)CC1, CSN1CC[NH+](N(C)C)CC1, 951
amino: CSN1CCN(N)CC1, CSN1CC[NH+](N)CC1, 936
ethyl: CCN1CCN(SC)CC1, CC[NH+]1CCN(SC)CC1, 964
cyclopropyl: CSN1CCN(C2CC2)CC1, CSN1CC[NH+](C2CC2)CC1, 954
methoxy: CON1CCN(SC)CC1, CO[NH+]1CCN(SC)CC1, 916
benzyl: CSN1CCN(Cc2ccccc2)CC1, CSN1CC[NH+](Cc2ccccc2)CC1, 975
acetoxy: CSN1CCN(OC(C)=O)CC1, CSN1CC[NH+](OC(C)=O)CC1, 935
tert-butyl: CSN1CCN(C(C)(C)C)CC1, CSN1CC[NH+](C(C)(C)C)CC1, 980
chloro: CSN1CCN(Cl)CC1, CSN1CC[NH+](Cl)CC1, 882
vinyl: C=CN1CCN(SC)CC1, C=C[NH+]1CCN(SC)CC1, 925
aminomethyl: CSN1CCN(CN)CC1, CSN1CC[NH+](CN)CC1, 971